**Calculated torsional profiles of C[S@@](=O)C1=CC(=O)C=CC1=O (gas phase, the rest relaxed at each angle, atoms numbered as in the SMILES, hydrogens last, from a machine-learned potential, ±0.004 eV)**

C1-S2-C4-C5 angle (degrees): relative energy (eV)
- -150: 0.159
- -120: 0.000
- -90: 0.078
- -60: 0.274
- -30: 0.320
- 0: 0.298
- 30: 0.374
- 60: 0.487
- 90: 0.348
- 120: 0.240
- 150: 0.290
- 180: 0.366